Calculated enthalpies of isomers (isolated molecules, 298.15 K, machine-learned potential, ±0.2 kcal/mol):

C5H8ClNOS:

isomer: enthalpy above the lowest of these (kcal/mol)
- C[S@@](=O)CC[C@H](Cl)C#N: 0.0
- C[S@@](=O)CC[C@@H](Cl)C#N: 0.2

C9H10BNO3:

- O=C(CB(O)O)/N=C/c1ccccc1: 0.0
- O=C(CB(O)O)/N=C\c1ccccc1: 2.6

C14H13NO2:

- Nc1ccc(CC(=O)/C=C/c2ccco2)cc1: 0.0
- Nc1ccc(CC(=O)/C=C\c2ccco2)cc1: 3.1